Computed bonds broken and formed (gas phase, 298.15 K, bond dissociation enthalpies in kJ/mol, machine-learned potential, ±3 kJ/mol):

CSc1cc2ccc(Cc3ccccc3)cc2o1 + C -> CC + Sc1cc2ccc(Cc3ccccc3)cc2o1; broken C-S in CSc1cc2ccc(Cc3ccccc3)cc2o1 251.3, C-H in C 438.0; formed C-C in CC 376.5, S-H in Sc1cc2ccc(Cc3ccccc3)cc2o1 303.6; ΔH 689.3 - 680.1 = 9.2 kJ/mol

CC(=O)Oc1ccn[nH]1 + ClCl -> Cl + O=C(CCl)Oc1ccn[nH]1; broken H-C in CC(=O)Oc1ccn[nH]1 410.7, Cl-Cl in ClCl 242.0; formed H-Cl in Cl 431.1, C-Cl in O=C(CCl)Oc1ccn[nH]1 313.2; ΔH 652.7 - 744.3 = -91.6 kJ/mol